Calculated bond strengths (isolated molecules, 298.15 K, some bonds left out, machine-learned potential, ±2 kJ/mol)

**OC1C=CC=CC=C1**

bond	radicals formed	bond dissociation enthalpy (kJ/mol)
C-H	O[C]1C=CC=CC=C1 + hydrogen atom ([H])	284.9
C-O	hydroxyl radical ([OH]) + [CH]1C=CC=CC=C1	290.8
O-H	[O]C1C=CC=CC=C1 + hydrogen atom ([H])	444.8
C-H	OC1C=[C]C=CC=C1 + hydrogen atom ([H])	450.6
C-H	OC1C=C[C]=CC=C1 + hydrogen atom ([H])	452.3
C-H	OC1[C]=CC=CC=C1 + hydrogen atom ([H])	459.3

**OCCC1C=CC=CC=C1**

bond	radicals formed	bond dissociation enthalpy (kJ/mol)
C-C	[CH2]CO + [CH]1C=CC=CC=C1	266.5
C-H	OCC[C]1C=CC=CC=C1 + hydrogen atom ([H])	302.2
C-C	[CH2]O + [CH2]C1C=CC=CC=C1	363.2
C-O	hydroxyl radical ([OH]) + [CH2]CC1C=CC=CC=C1	391.6
C-H	O[CH]CC1C=CC=CC=C1 + hydrogen atom ([H])	396.9
C-H	OC[CH]C1C=CC=CC=C1 + hydrogen atom ([H])	422.4
O-H	[O]CCC1C=CC=CC=C1 + hydrogen atom ([H])	439.3
C-H	OCCC1C=[C]C=CC=C1 + hydrogen atom ([H])	448.0
C-H	OCCC1C=C[C]=CC=C1 + hydrogen atom ([H])	452.5
C-H	OCCC1[C]=CC=CC=C1 + hydrogen atom ([H])	454.5

**BrN1C=CC=CC1**

bond	radicals formed	bond dissociation enthalpy (kJ/mol)
Br-N	bromine atom ([Br]) + C1=CC[N]C=C1	102.4
C-H	BrN1[C]=CC=CC1 + hydrogen atom ([H])	449.8
C-H	BrN1C=C[C]=CC1 + hydrogen atom ([H])	468.2
C-H	BrN1C=CC=[C]C1 + hydrogen atom ([H])	469.4
C-H	BrN1C=[C]C=CC1 + hydrogen atom ([H])	479.8

**C#CCN1C=CC=CC1**

bond	radicals formed	bond dissociation enthalpy (kJ/mol)
C-N	C#C[CH2] + C1=CC[N]C=C1	204.4
C-H	C#CCN1[CH]C=CC=C1 + hydrogen atom ([H])	290.0
C-H	C#C[CH]N1C=CC=CC1 + hydrogen atom ([H])	329.2
C-H	C#CCN1[C]=CC=CC1 + hydrogen atom ([H])	455.2
C-H	C#CCN1C=C[C]=CC1 + hydrogen atom ([H])	465.8
C-H	C#CCN1C=CC=[C]C1 + hydrogen atom ([H])	469.5
C-C	[C]#C + [CH2]N1C=CC=CC1	473.0
C-H	C#CCN1C=[C]C=CC1 + hydrogen atom ([H])	483.6
C-H	[C]#CCN1C=CC=CC1 + hydrogen atom ([H])	553.2

**C1=CCN(C2CO2)C=C1**

bond	radicals formed	bond dissociation enthalpy (kJ/mol)
C-H	[CH]1C=CC=CN1C1CO1 + hydrogen atom ([H])	288.5
C-N	C1=CC[N]C=C1 + [CH]1CO1	289.1
C-H	C1=CCN([C]2CO2)C=C1 + hydrogen atom ([H])	409.1
C-H	[CH]1OC1N1C=CC=CC1 + hydrogen atom ([H])	425.2
C-H	[C]1=CC=CCN1C1CO1 + hydrogen atom ([H])	449.1
C-H	[C]1=CCN(C2CO2)C=C1 + hydrogen atom ([H])	466.0
C-H	[C]1=CC=CN(C2CO2)C1 + hydrogen atom ([H])	470.1
C-H	[C]1=CN(C2CO2)CC=C1 + hydrogen atom ([H])	483.3

**C1=CCN(c2ccccc2)C=C1**

bond	radicals formed	bond dissociation enthalpy (kJ/mol)
C-H	[CH]1C=CC=CN1c1ccccc1 + hydrogen atom ([H])	286.4
C-N	C1=CC[N]C=C1 + phenyl radical ([c]1ccccc1)	326.1
C-H	[C]1=CC=CCN1c1ccccc1 + hydrogen atom ([H])	456.2
C-H	[C]1=CCN(c2ccccc2)C=C1 + hydrogen atom ([H])	466.3
C-H	[C]1=CC=CN(c2ccccc2)C1 + hydrogen atom ([H])	467.8
C-H	[c]1ccccc1N1C=CC=CC1 + hydrogen atom ([H])	469.6
C-H	[c]1cccc(N2C=CC=CC2)c1 + hydrogen atom ([H])	470.2
C-H	[c]1ccc(N2C=CC=CC2)cc1 + hydrogen atom ([H])	475.3
C-H	[C]1=CN(c2ccccc2)CC=C1 + hydrogen atom ([H])	485.0

**C1=CCN(c2cccs2)C=C1**

bond	radicals formed	bond dissociation enthalpy (kJ/mol)
C-H	[CH]1C=CC=CN1c1cccs1 + hydrogen atom ([H])	285.8
C-N	C1=CC[N]C=C1 + [c]1cccs1	337.4
C-H	[C]1=CC=CCN1c1cccs1 + hydrogen atom ([H])	455.4
C-H	[C]1=CCN(c2cccs2)C=C1 + hydrogen atom ([H])	467.5
C-H	[C]1=CC=CN(c2cccs2)C1 + hydrogen atom ([H])	469.3
C-H	[c]1csc(N2C=CC=CC2)c1 + hydrogen atom ([H])	481.4
C-H	[C]1=CN(c2cccs2)CC=C1 + hydrogen atom ([H])	485.9
C-H	[c]1ccc(N2C=CC=CC2)s1 + hydrogen atom ([H])	489.8

**C1=CCN(c2ccncc2)C=C1**

bond	radicals formed	bond dissociation enthalpy (kJ/mol)
C-H	[CH]1C=CC=CN1c1ccncc1 + hydrogen atom ([H])	288.3
C-N	C1=CC[N]C=C1 + [c]1ccncc1	331.6
C-H	[c]1cc(N2C=CC=CC2)ccn1 + hydrogen atom ([H])	448.6
C-H	[C]1=CC=CCN1c1ccncc1 + hydrogen atom ([H])	458.7
C-H	[C]1=CCN(c2ccncc2)C=C1 + hydrogen atom ([H])	468.1
C-H	[C]1=CC=CN(c2ccncc2)C1 + hydrogen atom ([H])	469.1
C-H	[c]1cnccc1N1C=CC=CC1 + hydrogen atom ([H])	470.6
C-H	[C]1=CN(c2ccncc2)CC=C1 + hydrogen atom ([H])	484.3